Electron affinities of radicals, calculated (gas phase, 298.15 K, from a machine-learned potential, ±2 kJ/mol)

radical: anion | electron affinity (kJ/mol)
[NH]Cc1cc(CO)cc(N)n1: [NH-]Cc1cc(CO)cc(N)n1 | 102.7
NCc1cc(C[O])cc(N)n1: NCc1cc(C[O-])cc(N)n1 | 231.1
[NH]c1cc(CO)cc(CN)n1: [NH-]c1cc(CO)cc(CN)n1 | 224.2
[NH]Cc1cc(CO)nc(C(F)(F)F)c1: [NH-]Cc1cc(CO)nc(C(F)(F)F)c1 | 166.4
NCc1cc(C[O])nc(C(F)(F)F)c1: NCc1cc(C[O-])nc(C(F)(F)F)c1 | 243.5
[NH]Cc1cc(Cl)cc(C(N)=O)n1: [NH-]Cc1cc(Cl)cc(C(N)=O)n1 | 145.2
[NH]C(=O)c1cc(Cl)cc(CN)n1: [NH-]C(=O)c1cc(Cl)cc(CN)n1 | 312.8
[NH]Cc1cc(Cl)cc(N)n1: [NH-]Cc1cc(Cl)cc(N)n1 | 112.7
[NH]c1cc(Cl)cc(CN)n1: [NH-]c1cc(Cl)cc(CN)n1 | 239.0
[NH]Cc1cc(F)cc(Cc2ccccc2)n1: [NH-]Cc1cc(F)cc(Cc2ccccc2)n1 | 117.1
[NH]Cc1cc(F)nc(F)c1: [NH-]Cc1cc(F)nc(F)c1 | 150.9
[NH]Cc1cc(S)cc(C(F)(F)F)n1: [NH-]Cc1cc(S)cc(C(F)(F)F)n1 | 143.6
NCc1cc([S])cc(C(F)(F)F)n1: NCc1cc([S-])cc(C(F)(F)F)n1 | 319.9
[NH]c1cc(F)nc(S)c1: [NH-]c1cc(F)nc(S)c1 | 265.8
Nc1cc(F)nc([S])c1: Nc1cc(F)nc([S-])c1 | 263.1